# Computed electron affinities of radicals (gas phase, 298.15 K, from a machine-learned potential, ±2 kJ/mol)

{"radical": "CCC(=O)[C]1CCCS1", "anion": "CCC(=O)[C-]1CCCS1", "electron_affinity_kj_per_mol": 135.6}
{"radical": "C[CH]C(=O)C1CCCS1", "anion": "C[CH-]C(=O)C1CCCS1", "electron_affinity_kj_per_mol": 176.2}